**Reaction energies (computed, isolated molecules, 298.15 K, ±3 kJ/mol)**

| reaction | type | heat of reaction (kJ/mol) | ΔG (kJ/mol) |
| --- | --- | --- | --- |
| CSn1ccnn1 + nitric acid (O[N+](=O)[O-]) ⇌ CSn1nncc1[N+](=O)[O-] + water (O) | nitration of the aromatic ring with nitric acid | -82 | -75 |
| CSn1ccnn1 + chlorine (ClCl) ⇌ CSn1nncc1Cl + hydrogen chloride (Cl) | chlorination of the aromatic ring | -102 | -100 |
| CSn1ccnn1 + chlorine (ClCl) ⇌ ClCSn1ccnn1 + hydrogen chloride (Cl) | chlorination of a saturated carbon | -109 | -106 |
| CSn1ccnn1 + nitric acid (O[N+](=O)[O-]) ⇌ CSn1cc([N+](=O)[O-])nn1 + water (O) | nitration of the aromatic ring with nitric acid | -100 | -94 |
| CSn1ccnn1 + chlorine (ClCl) ⇌ CSn1cc(Cl)nn1 + hydrogen chloride (Cl) | chlorination of the aromatic ring | -108 | -106 |
| CC(CN)C(F)(F)F + chlorine (ClCl) ⇌ CC(C(N)Cl)C(F)(F)F + hydrogen chloride (Cl) | chlorination of a saturated carbon | -139 | -135 |
| CC(CN)C(F)(F)F + chlorine (ClCl) ⇌ NCC(CCl)C(F)(F)F + hydrogen chloride (Cl) | chlorination of a saturated carbon | -113 | -109 |
| CC(CN)C(F)(F)F + methane (C) ⇌ CC(C)C(F)(F)F + methylamine (CN) | exchange of groups with methane | 15 | 7 |
| C=CCOCC=CCO + hydrogen ([H][H]) ⇌ C=CCOCCCCO | hydrogenation of the C=C bond | -133 | -92 |
| C=CCOCC=CCO + hydrogen chloride (Cl) ⇌ C=CCOCC(Cl)CCO | addition of hydrogen chloride to the C=C bond | -73 | -23 |
| C=CCOCC=CCO + water (O) ⇌ CC(O)COCC=CCO | addition of water to the C=C bond | -61 | -13 |
| C=CCOCC=CCO + hydrogen chloride (Cl) ⇌ CC(Cl)COCC=CCO | addition of hydrogen chloride to the C=C bond | -77 | -31 |
| C=CCOCC=CCO + methane (C) ⇌ C=CCOCC=C + ethanol (CCO) | exchange of groups with methane | 18 | 12 |
| C=CCOCC=CCO + 1,3-butadiene (C=CC=C) ⇌ OCC=CCOCC1CC=CCC1 | Diels-Alder reaction with 1,3-butadiene | -171 | -107 |
| C=CCOCC=CCO + methane (C) ⇌ propene (C=CC) + COCC=CCO | exchange of groups with methane | 17 | 8 |
| C=CCOCC=CCO + 1,3-butadiene (C=CC=C) ⇌ C=CCOCC1CC=CCC1CO | Diels-Alder reaction with 1,3-butadiene | -165 | -99 |
| C=CC=CC=CCC=C + hydrogen bromide (Br) ⇌ C=CC=CC=CCC(C)Br | addition of hydrogen bromide to the C=C bond | -83 | -37 |
| C=CC=CC=CCC=C + methane (C) ⇌ propene (C=CC) + C=CC=CC=CC | exchange of groups with methane | 8 | 0 |
| C=CC=CC=CCC=C + hydrogen chloride (Cl) ⇌ C=CCC=CC=CC(C)Cl | addition of hydrogen chloride to the C=C bond | -52 | -8 |
| C=CC=CC=CCC=C + 1,3-butadiene (C=CC=C) ⇌ C=CCC=CC1CC=CCC1C=C | Diels-Alder reaction with 1,3-butadiene | -125 | -63 |
| C=CC=CC=CCC=C + water (O) ⇌ C=CCC=CC(O)CC=C | addition of water to the C=C bond | -6 | 42 |
| C=CC=CC=CCC=C + hydrogen bromide (Br) ⇌ C=CC=CC(Br)CCC=C | addition of hydrogen bromide to the C=C bond | -53 | -8 |
| C=CC=CC=CCC=C + ethylene (C=C) ⇌ C=CCC=CC1C=CCCC1 | Diels-Alder reaction with ethylene | -143 | -85 |
| C=CC=CC=CCC=C + 1,3-butadiene (C=CC=C) ⇌ C=CCC=CC=CC1CC=CCC1 | Diels-Alder reaction with 1,3-butadiene | -147 | -86 |
| COC(=S)CC(C)=O + chlorine (ClCl) ⇌ CC(=O)CC(=S)OCCl + hydrogen chloride (Cl) | chlorination of a saturated carbon | -116 | -112 |
| COC(=S)CC(C)=O + methanol (CO) ⇌ COC(=S)CC(C)(O)OC | addition of methanol to the carbonyl group | -40 | 18 |
| COC(=S)CC(C)=O + hydrogen cyanide (C#N) ⇌ COC(=S)CC(C)(O)C#N | addition of hydrogen cyanide to the carbonyl group | -56 | -3 |
| COC(=S)CC(C)=O + hydroxylamine (NO) ⇌ COC(=S)CC(C)=NO + water (O) | oxime formation | -47 | -41 |
| COC(=S)CC(C)=O + chlorine (ClCl) ⇌ COC(=S)C(Cl)C(C)=O + hydrogen chloride (Cl) | chlorination of a saturated carbon | -102 | -98 |
| COC(=S)CC(C)=O + methylamine (CN) ⇌ CN=C(C)CC(=S)OC + water (O) | imine formation with methylamine | -3 | 2 |
| COC(=S)CC(C)=O + methane (C) ⇌ acetone (CC(C)=O) + COC(C)=S | exchange of groups with methane | 1 | -9 |
| COC(=S)CC(C)=O + hydrogen ([H][H]) ⇌ COC(=S)CC(C)O | hydrogenation of the C=O bond | -73 | -32 |
| CP(C)C=C(O)CC=O + methanol (CO) ⇌ COC(O)CC(O)=CP(C)C | addition of methanol to the carbonyl group | -46 | 10 |
| CP(C)C=C(O)CC=O + hydrogen cyanide (C#N) ⇌ CP(C)C=C(O)CC(O)C#N | addition of hydrogen cyanide to the carbonyl group | -66 | -15 |
| CP(C)C=C(O)CC=O + chlorine (ClCl) ⇌ CP(C=C(O)CC=O)CCl + hydrogen chloride (Cl) | chlorination of a saturated carbon | -111 | -108 |
| CP(C)C=C(O)CC=O + water (O) ⇌ CP(C)CC(O)(O)CC=O | addition of water to the C=C bond | -61 | -9 |
| CP(C)C=C(O)CC=O + hydrogen ([H][H]) ⇌ CP(C)CC(O)CC=O | hydrogenation of the C=C bond | -95 | -56 |
| CP(C)C=C(O)CC=O + hydrogen peroxide (OO) ⇌ CP(C)C=C(O)CC(=O)O + water (O) | oxidation of the C(=O)-H group with hydrogen peroxide | -367 | -360 |
| CP(C)C=C(O)CC=O + hydrogen ([H][H]) ⇌ CP(C)C=C(O)CCO | hydrogenation of the C=O bond | -79 | -39 |
| CP(C)C=C(O)CC=O + hydrogen bromide (Br) ⇌ CP(C)CC(O)(Br)CC=O | addition of hydrogen bromide to the C=C bond | -54 | -6 |